Conformers (calculated, gas phase, atoms numbered as in the SMILES, hydrogens last, ±0.4 kJ/mol)

CC(=O)[C@]12CCCC[C@H](Cc3ncncn3)[C@H]1CCCC2

conformer: shape, relative energy (kJ/mol)
- 1: C1-C2-C4-C5 -77°; C8-C9-C10-C11 58°; C9-C10-C11-N12 -115°; C2 on C4 axial; C5 on C4 equatorial; C9 on C17 axial, 0.00
- 2: C1-C2-C4-C5 170°; C8-C9-C10-C11 69°; C9-C10-C11-N12 70°; C2 on C4 equatorial; C5 on C4 axial; C9 on C17 equatorial, 0.22
- 3: C1-C2-C4-C5 174°; C8-C9-C10-C11 -60°; C9-C10-C11-N12 -94°; C2 on C4 equatorial; C5 on C4 axial; C9 on C17 equatorial, 0.76
- 4: C1-C2-C4-C5 -77°; C8-C9-C10-C11 -71°; C9-C10-C11-N12 -167°; C2 on C4 axial; C5 on C4 equatorial; C9 on C17 axial, 3.81

CC(=O)[C@]12CCCC[C@H](Cc3ncncn3)[C@@H]1CCCC2

- 1: C1-C2-C4-C5 -58°; C8-C9-C10-C11 58°; C9-C10-C11-N12 -112°; C2 on C4 axial; C5 on C4 equatorial; C9 on C17 equatorial, 0.00
- 2: C1-C2-C4-C5 -60°; C8-C9-C10-C11 145°; C9-C10-C11-N12 -47°; C2 on C4 axial; C5 on C4 equatorial; C9 on C17 equatorial, 6.56
- 3: C1-C2-C4-C5 -33°; C8-C9-C10-C11 62°; C9-C10-C11-N12 64°; C2 on C4 axial; C5 on C4 equatorial; C9 on C17 equatorial, 7.43
- 4: C1-C2-C4-C5 -63°; C8-C9-C10-C11 170°; C9-C10-C11-N12 151°; C2 on C4 axial; C5 on C4 equatorial; C9 on C17 equatorial, 8.90
- 5: C1-C2-C4-C5 -62°; C8-C9-C10-C11 65°; C9-C10-C11-N12 -108°; C2 on C4 axial; C5 on C4 equatorial; C9 on C17 equatorial, 10.07

CC(=O)[C@]12CCCC[C@@H](Cc3ncncn3)[C@@H]1CCCC2

- 1: C1-C2-C4-C5 -57°; C8-C9-C10-C11 -64°; C9-C10-C11-N12 -71°; C2 on C4 axial; C5 on C4 equatorial; C9 on C17 equatorial, 0.00
- 2: C1-C2-C4-C5 -59°; C8-C9-C10-C11 -169°; C9-C10-C11-N12 -99°; C2 on C4 axial; C5 on C4 equatorial; C9 on C17 equatorial, 1.28
- 3: C1-C2-C4-C5 -65°; C8-C9-C10-C11 -67°; C9-C10-C11-N12 -64°; C2 on C4 axial; C5 on C4 equatorial; C9 on C17 equatorial, 5.61

CC(=O)[C@]12CCCC[C@@H]1C2

- 1: C1-C2-C4-C5 -35°; C2 on C4 axial; C10 on C4 equatorial; C10 on C9 equatorial, 0.00
- 2: C1-C2-C4-C5 170°; C2 on C4 axial; C10 on C4 equatorial; C10 on C9 equatorial, 2.87
- 3: C1-C2-C4-C5 176°, 8.74

CC(=O)[C@]12CCCC[C@H]1CCCO2

- 1: C1-C2-C4-C5 -57°; C2 on C4 axial; O13 on C4 equatorial; C10 on C9 axial; C2 on C4 equatorial; C5 on C4 axial; C8 on C9 equatorial, 0.00
- 2: C1-C2-C4-C5 -80°, 8.42
- 3: C1-C2-C4-C5 -84°, 9.51
- 4: C1-C2-C4-C5 -81°, 20.71
- 5: C1-C2-C4-C5 -83°, 22.97

CC(=O)[C@]12CCCC[C@@H]1CCCO2

- 1: C1-C2-C4-C5 -64°; C2 on C4 axial; O13 on C4 equatorial; C10 on C9 equatorial; C2 on C4 axial; C5 on C4 equatorial; C8 on C9 equatorial, 0.00
- 2: C1-C2-C4-C5 -84°, 17.36
- 3: C1-C2-C4-C5 -71°, 22.01
- 4: C1-C2-C4-C5 -66°, 22.59